Computed vibrations (gas phase, harmonic)

CNC[Si@@](C)(CN)[C@@]1(CC(=O)OC)C[C@@H]2CCCN[C@@H]2O1, C14H29N3O3Si:

Vibrational wavenumbers, cm⁻¹: 20, 34, 46, 65, 71, 77, 100, 119, 131, 135, 145, 152, 161, 166, 183, 190, 201, 216, 217, 231, 240, 254, 257, 264, 295, 325, 363, 369, 386, 387, 404, 435, 476, 505, 558, 614, 626, 646, 672, 689, 716, 733, 738, 754, 775, 786, 808, 835, 845, 876, 885, 898, 911, 916, 923, 927, 948, 969, 990, 1009, 1040, 1044, 1056, 1080, 1085, 1111, 1123, 1128, 1136, 1141, 1146, 1158, 1170, 1174, 1186, 1195, 1200, 1214, 1236, 1255, 1259, 1262, 1276, 1290, 1298, 1302, 1308, 1335, 1342, 1361, 1369, 1371, 1374, 1377, 1392, 1405, 1453, 1462, 1469, 1473, 1476, 1481, 1483, 1488, 1492, 1495, 1496, 1496, 1503, 1508, 1510, 1512, 1527, 1675, 1791, 2913, 2944, 2969, 3011, 3018, 3021, 3024, 3028, 3033, 3034, 3046, 3050, 3063, 3068, 3071, 3080, 3088, 3104, 3108, 3109, 3112, 3117, 3118, 3144, 3179, 3455, 3495, 3509, 3562
Zero-point energy: 1149 kJ/mol
Entropy at 298.15 K (vibrations below 60 cm^-1 counted as 60): 682.3 J/(mol K)
Rotational constants (GHz): 0.343, 0.225, 0.175

CNC[Si@@](C)(CN)[C@]1(CC(=O)OC)C[C@@H]2CCCN[C@H]2O1, C14H29N3O3Si:

Vibrational wavenumbers, cm⁻¹: 15, 30, 44, 50, 59, 79, 86, 92, 102, 129, 140, 151, 161, 168, 182, 189, 199, 214, 221, 227, 246, 256, 275, 310, 332, 340, 354, 357, 372, 392, 422, 442, 451, 490, 521, 571, 616, 632, 664, 691, 719, 732, 755, 767, 778, 815, 820, 842, 857, 862, 876, 884, 886, 909, 933, 945, 959, 971, 977, 1009, 1030, 1065, 1066, 1086, 1097, 1109, 1114, 1123, 1127, 1138, 1157, 1165, 1166, 1170, 1185, 1205, 1213, 1220, 1242, 1253, 1265, 1276, 1280, 1282, 1293, 1300, 1308, 1337, 1352, 1358, 1362, 1365, 1378, 1391, 1421, 1445, 1453, 1464, 1470, 1473, 1475, 1478, 1486, 1486, 1489, 1493, 1496, 1498, 1504, 1504, 1508, 1511, 1523, 1664, 1779, 2891, 2945, 2959, 2977, 2986, 3024, 3026, 3032, 3036, 3040, 3050, 3064, 3065, 3068, 3072, 3080, 3090, 3093, 3103, 3105, 3116, 3124, 3126, 3146, 3180, 3462, 3508, 3509, 3551
Zero-point energy: 1149 kJ/mol
Entropy at 298.15 K (vibrations below 60 cm^-1 counted as 60): 688.9 J/(mol K)
Rotational constants (GHz): 0.344, 0.215, 0.167

CNC[Si@@](C)(CN)[C@@]1(N(C)[C@@H](NN)C(C)(C)C=O)OCCC[C@@H]1C, C16H37N5O2Si:

Vibrational wavenumbers, cm⁻¹: 16, 40, 51, 54, 66, 78, 83, 85, 96, 117, 128, 138, 143, 152, 172, 181, 184, 199, 207, 207, 213, 223, 242, 244, 251, 256, 260, 270, 278, 284, 296, 308, 322, 327, 342, 350, 356, 379, 382, 401, 414, 428, 439, 463, 480, 500, 558, 586, 629, 647, 663, 700, 709, 714, 745, 756, 780, 805, 810, 816, 833, 844, 848, 879, 882, 906, 908, 928, 950, 963, 970, 977, 979, 1008, 1018, 1023, 1032, 1036, 1044, 1073, 1076, 1110, 1117, 1120, 1124, 1140, 1142, 1148, 1164, 1169, 1177, 1190, 1231, 1240, 1244, 1257, 1263, 1265, 1270, 1286, 1291, 1301, 1305, 1337, 1353, 1354, 1363, 1365, 1388, 1394, 1402, 1404, 1410, 1412, 1428, 1454, 1454, 1458, 1465, 1469, 1475, 1485, 1486, 1488, 1492, 1495, 1498, 1502, 1505, 1507, 1509, 1515, 1518, 1522, 1528, 1530, 1540, 1658, 1697, 1766, 2922, 2932, 2970, 2987, 3003, 3020, 3028, 3034, 3034, 3040, 3041, 3043, 3044, 3050, 3052, 3072, 3073, 3078, 3086, 3103, 3103, 3106, 3110, 3119, 3121, 3128, 3132, 3139, 3143, 3154, 3222, 3432, 3497, 3523, 3542, 3564, 3586
Zero-point energy: 1427 kJ/mol
Entropy at 298.15 K (vibrations below 60 cm^-1 counted as 60): 775.5 J/(mol K)
Rotational constants (GHz): 0.275, 0.190, 0.169

CNC[Si@@](C)(CN)[C@@]1(N(C)[C@@H](NN)C(C)(C)C=O)OCCC[C@H]1C, C16H37N5O2Si:

Vibrational wavenumbers, cm⁻¹: 34, 47, 54, 65, 77, 84, 89, 100, 104, 129, 143, 149, 157, 168, 177, 190, 195, 207, 212, 219, 227, 235, 240, 251, 259, 262, 264, 268, 276, 287, 294, 298, 304, 316, 330, 333, 349, 359, 370, 380, 400, 429, 436, 452, 493, 505, 517, 538, 638, 642, 672, 689, 714, 727, 757, 758, 773, 802, 814, 823, 827, 846, 873, 879, 899, 905, 910, 927, 939, 963, 982, 982, 999, 1002, 1018, 1024, 1036, 1052, 1053, 1069, 1078, 1087, 1099, 1100, 1137, 1141, 1146, 1156, 1168, 1171, 1184, 1205, 1234, 1237, 1243, 1254, 1266, 1267, 1272, 1278, 1288, 1308, 1319, 1326, 1346, 1348, 1352, 1368, 1371, 1392, 1393, 1398, 1412, 1415, 1416, 1426, 1456, 1458, 1459, 1471, 1474, 1476, 1482, 1483, 1488, 1489, 1491, 1494, 1502, 1504, 1507, 1510, 1519, 1522, 1523, 1526, 1535, 1660, 1682, 1764, 2922, 2966, 2982, 3012, 3028, 3029, 3035, 3039, 3040, 3041, 3043, 3043, 3047, 3054, 3068, 3078, 3080, 3082, 3083, 3106, 3110, 3110, 3116, 3117, 3118, 3122, 3123, 3128, 3134, 3136, 3147, 3436, 3500, 3516, 3526, 3533, 3582
Zero-point energy: 1427 kJ/mol
Entropy at 298.15 K (vibrations below 60 cm^-1 counted as 60): 766.3 J/(mol K)
Rotational constants (GHz): 0.289, 0.190, 0.152